Geometry and vibrations (calculated, gas phase, Å, at the energy minimum):

**C=Cc1cccc(S(=O)(=O)Nc2cnc3cncnc3c2)c1O, C15H12N4O3S**

35
C=Cc1cccc(S(=O)(=O)Nc2cnc3cncnc3c2)c1O
C 0.1310 -0.2694 -2.9458
H -0.0190 -2.0637 3.4433
C -1.2545 -1.8037 -1.9966
H -1.2499 2.9438 0.5563
C -0.0568 -1.0914 2.9727
N -1.0383 -0.9650 -2.9782
C 0.6436 1.1921 2.7787
N 2.2585 0.3003 -1.9565
H 3.3101 1.7165 -2.9840
N -0.7287 -2.9056 0.1152
O -1.8485 -3.3075 2.2650
C 2.3989 1.1347 -2.9575
H -2.1779 -2.3683 -2.0054
H 0.0533 -3.3580 0.5736
H 1.5522 -1.4266 -0.0824
C -0.2220 1.4152 1.7128
C -0.3038 2.7111 1.0251
C -1.0507 0.3607 1.2845
C -0.3466 -2.0049 -0.9202
C 0.7284 -0.0437 3.4159
C 1.1036 -0.4184 -1.9423
H 0.5896 4.5161 0.4187
C 0.4211 0.6653 -3.9660
O -1.8958 0.6222 0.2703
C -0.9383 -0.8926 1.9060
H -2.4975 -0.1326 0.1601
C 0.8380 -1.3205 -0.8886
S -1.7609 -2.3000 1.2678
N 1.5319 1.3628 -3.9812
H 1.2465 2.0168 3.1326
C 0.7129 3.5721 0.9277
H -0.2968 0.8157 -4.7632
H 1.6905 3.3513 1.3344
H 1.3946 -0.1804 4.2544
O -2.9185 -1.8442 0.5530

Vibrational wavenumbers, cm⁻¹: 11, 28, 43, 53, 85, 100, 132, 154, 183, 189, 217, 257, 270, 286, 303, 314, 362, 375, 393, 408, 442, 473, 484, 514, 522, 536, 550, 562, 574, 588, 597, 630, 644, 672, 681, 692, 703, 766, 774, 802, 810, 812, 847, 860, 879, 926, 939, 943, 947, 951, 969, 991, 1001, 1014, 1021, 1050, 1102, 1111, 1155, 1182, 1189, 1196, 1199, 1244, 1257, 1275, 1309, 1314, 1323, 1342, 1347, 1388, 1398, 1412, 1429, 1431, 1459, 1480, 1486, 1504, 1521, 1606, 1626, 1634, 1638, 1655, 1678, 3151, 3178, 3189, 3191, 3192, 3192, 3196, 3201, 3216, 3245, 3543, 3612
Zero-point energy: 677.9 kJ/mol
Entropy at 298.15 K (vibrations below 60 cm^-1 counted as 60): 579.1 J/(mol K)
Rotational constants (GHz): 0.362, 0.235, 0.172

**N[C@@H]1COO[C@@H]2[C@@H](C1)C[C@@H](/C(=C\c1ccccc1)CO)C[C@H]2Br, C18H24BrNO3**

47
N[C@@H]1COO[C@@H]2[C@@H](C1)C[C@@H](/C(=C\c1ccccc1)CO)C[C@H]2Br
C -0.5305 -0.8542 -1.9434
H 1.2318 -2.3242 4.6381
C -0.7601 0.6294 -2.1535
H 0.2012 5.4390 -2.0820
H 0.8934 1.1597 -0.9297
H -0.4198 1.5508 1.1486
C 3.3761 -3.6852 2.3976
H 4.3497 -4.1510 2.3434
C 0.6428 3.4518 -2.2982
N 1.0183 4.8415 -2.0327
H -2.4052 0.6254 2.4395
H 3.4593 -3.3674 4.5204
H 1.6649 5.1763 -2.7360
H -1.9039 1.1773 0.2727
C -1.1719 -1.3051 -0.6414
C -0.8302 0.9719 0.3180
H 1.5686 2.8751 -2.2716
H -1.0267 -2.3776 -0.5142
H 0.0709 3.4131 -0.2585
C -0.2588 2.9320 -1.1810
O -0.8788 2.1946 -3.8015
C 2.6063 -3.5367 1.2501
H 0.7553 -2.8723 0.4192
H 0.4883 -0.6815 0.5601
H -1.2975 3.2306 -1.3539
C -0.1716 1.4185 -0.9845
C -1.1346 -1.0078 1.8722
O -0.1582 1.0034 -3.3875
H -3.6296 -1.6369 1.3296
H -0.9611 -2.0732 3.6414
H -2.7000 -0.8721 3.3180
C 1.6199 -2.6581 3.6844
H -2.2467 -1.1288 -0.6999
C 2.8756 -3.2458 3.6190
C 0.0075 3.2907 -3.6830
O -3.5178 -0.6872 1.4142
H -0.6448 4.1430 -3.8882
H 0.7772 3.2436 -4.4585
C 0.8413 -2.4788 2.5342
C -0.5944 -0.5225 0.5488
H -1.8357 0.8111 -2.2341
Br -1.2925 -1.8843 -3.4138
C 1.3510 -2.9416 1.3165
H 0.5350 -1.0805 -1.9667
H 2.9759 -3.8954 0.2997
C -2.4574 -0.4579 2.3369
C -0.4822 -1.8530 2.6912

Vibrational wavenumbers, cm⁻¹: 18, 34, 43, 54, 61, 86, 95, 115, 123, 139, 158, 186, 211, 223, 227, 256, 275, 288, 310, 327, 340, 351, 367, 371, 398, 412, 428, 444, 471, 499, 518, 535, 553, 593, 609, 624, 631, 691, 710, 731, 763, 844, 853, 856, 858, 864, 870, 881, 883, 912, 915, 939, 972, 988, 990, 1006, 1017, 1019, 1029, 1043, 1050, 1064, 1066, 1083, 1094, 1101, 1111, 1129, 1143, 1157, 1165, 1174, 1175, 1192, 1201, 1202, 1205, 1225, 1239, 1248, 1277, 1285, 1300, 1305, 1320, 1325, 1338, 1347, 1356, 1362, 1366, 1373, 1378, 1386, 1391, 1396, 1408, 1416, 1423, 1437, 1481, 1483, 1488, 1497, 1510, 1516, 1531, 1623, 1649, 1657, 1688, 2993, 3019, 3021, 3024, 3028, 3035, 3043, 3055, 3059, 3074, 3080, 3084, 3086, 3094, 3112, 3126, 3173, 3185, 3195, 3207, 3219, 3483, 3572, 3828
Zero-point energy: 1047.6 kJ/mol
Entropy at 298.15 K (vibrations below 60 cm^-1 counted as 60): 645.6 J/(mol K)
Rotational constants (GHz): 0.249, 0.122, 0.109